Computed geometry (gas phase, Å, at the energy minimum)

44
C17H21FN2OSSi
F 0.85 -2.20 1.41
C -2.54 -0.60 1.88
O 0.69 -0.61 -0.64
C 2.30 -0.06 -2.24
H -3.46 -0.76 2.46
H -2.01 -0.27 -1.54
H -1.60 -3.12 -0.63
H 2.95 0.31 -0.22
N 0.16 -0.95 -2.86
C 3.22 0.36 -1.27
C 3.89 0.48 -4.00
H -0.12 -1.18 -4.90
C -2.55 2.43 2.14
H 0.66 0.07 2.61
H 5.17 1.16 -0.93
H -1.34 0.77 -0.30
H -2.17 3.30 2.68
C 1.00 -0.56 -1.95
C -0.56 -1.18 -0.29
H 0.35 1.16 1.27
H -3.63 0.33 0.27
C 4.78 0.89 -3.03
C 0.59 -0.85 -4.15
C 0.14 0.98 2.33
H -3.44 -1.41 0.10
S -1.66 -2.17 2.18
C 4.45 0.83 -1.66
H 0.22 -3.14 -0.91
C -1.91 0.65 4.55
H -1.46 -0.29 4.88
H 4.13 0.52 -5.05
H 0.57 1.81 2.90
Si -1.68 0.87 2.71
H -2.97 0.64 4.82
C -2.92 -0.49 0.41
H -1.43 1.46 5.10
H -2.41 2.61 1.08
C -1.72 -0.24 -0.49
C -0.41 -2.07 0.92
H -3.63 2.37 2.33
N 1.74 -0.41 -4.58
C 2.62 -0.00 -3.61
H 5.76 1.26 -3.33
C -0.64 -2.67 -0.44
SMILES: C[Si](C)(C)[C@H]1CC[C@]2(Oc3ncnc4ccccc34)C[C@]2(F)S1

44
C17H21FN2OSSi
C 0.46 -2.33 -4.82
H -2.41 -0.68 -4.08
H -1.55 3.72 3.93
H 1.15 -3.23 2.50
O 0.34 -1.34 -0.16
H 2.54 -0.23 0.41
C -0.75 -1.72 -5.00
C 0.33 -1.81 -2.45
C -0.31 4.01 0.86
C -1.45 -1.15 -3.92
C 0.54 -2.76 1.75
C -2.96 2.55 1.25
H -0.33 3.86 -0.22
H 3.66 -3.51 -1.98
H 1.63 1.79 1.22
N 2.13 -2.50 -1.02
C 1.96 -0.36 1.32
C -0.34 0.98 1.24
H -3.46 3.48 1.50
C 1.14 0.93 1.68
H 0.03 2.95 3.91
C 1.03 -2.39 -3.53
H -0.39 0.90 0.15
H -0.81 4.96 1.08
H 1.01 -2.78 -5.64
H -1.44 -0.77 -1.81
H 0.73 4.11 1.17
S -1.42 -0.40 1.89
H 2.65 -0.60 2.13
C -1.01 2.83 3.60
C -0.92 -1.19 -2.65
H -1.43 1.97 4.13
F 0.54 -1.14 3.43
H -0.01 -3.41 1.09
H 1.19 1.07 2.76
Si -1.16 2.61 1.76
H -3.06 2.40 0.17
C 0.98 -1.91 -1.19
H -1.19 -1.68 -5.99
H -3.49 1.73 1.75
N 2.24 -3.01 -3.36
C 2.70 -3.02 -2.14
C -0.07 -1.46 2.21
C 0.96 -1.46 1.11
SMILES: C[Si](C)(C)[C@H]1CC[C@@]2(Oc3ncnc4ccccc34)C[C@]2(F)S1